**Reaction enthalpies from bond strengths (computed, gas phase, 298.15 K, bond dissociation enthalpies in kcal/mol, ±0.6 kcal/mol)**

C=CC1CCCCC1c1ccccc1 + N → C=CC1CCC(N)CC1c1ccccc1 + [H][H]: ΔH 15.3 kcal/mol
  broken: C-H in C=CC1CCCCC1c1ccccc1 99.0, N-H in N 107.2
  formed: C-N in C=CC1CCC(N)CC1c1ccccc1 86.8, H-H in [H][H] 104.1